Bond dissociation enthalpies of CC(C)(C)C1=CCCC1, computed (gas phase, 298.15 K, from a machine-learned potential, ±2 kJ/mol):

bond: radicals formed; bond dissociation enthalpy (kJ/mol)
C-H: CC(C)(C)C1=[C]CCC1 + hydrogen atom ([H]); 474.5
C-H: [CH2]C(C)(C)C1=CCCC1 + hydrogen atom ([H]); 429.1
C-C: tert-butyl radical (C[C](C)C) + [C]1=CCCC1; 425.6
C-H: CC(C)(C)C1=CC[CH]C1 + hydrogen atom ([H]); 405.3
C-H: CC(C)(C)C1=CCC[CH]1 + hydrogen atom ([H]); 357.4
C-H: CC(C)(C)C1=C[CH]CC1 + hydrogen atom ([H]); 354.2
C-C: methyl radical ([CH3]) + C[C](C)C1=CCCC1; 308.1